Reaction thermochemistry, computed (isolated molecules, 298.15 K, machine-learned potential, ±4 kJ/mol)

reaction: type, ΔH (kJ/mol), Gibbs energy of reaction (kJ/mol)
[SiH3]CCCc1cccs1 + O[N+](=O)[O-] = O=[N+]([O-])c1csc(CCC[SiH3])c1 + O: nitration of the aromatic ring with nitric acid, -124, -119
[SiH3]CCCc1cccs1 + ClCl = [SiH3]C(Cl)CCc1cccs1 + Cl: chlorination of a saturated carbon, -123, -120
c1cc(CCCC2CCC2)ccn1 + [H][H] = CCC(C)CCCc1ccncc1: opening of the four-membered ring with hydrogen, -143, -113
c1cc(CCCC2CCC2)ccn1 + ClCl = Clc1cnccc1CCCC1CCC1 + Cl: chlorination of the aromatic ring, -123, -120
c1ccc(CCCCCc2ccccc2)cc1 + ClCl = ClC(CCc1ccccc1)CCc1ccccc1 + Cl: chlorination of a saturated carbon, -142, -138
c1ccc(CCCCCc2ccccc2)cc1 + C = CCCCc1ccccc1 + CCc1ccccc1: exchange of groups with methane, 14, -4
c1ccc(CCCc2ccccc2)cc1 + ClCl = Clc1ccc(CCCc2ccccc2)cc1 + Cl: chlorination of the aromatic ring, -124, -123
c1ccc(CCCc2ccccc2)cc1 + ClCl = Clc1cccc(CCCc2ccccc2)c1 + Cl: chlorination of the aromatic ring, -125, -124